Computed positions (Å), relaxed molecules. Atoms in the order of the SMILES, hydrogens last

atom,x (Å),y (Å),z (Å)
O1,-3.296,-0.024,1.212
C2,-2.605,-0.367,0.316
F3,-2.504,-1.675,-0.008
C4,-1.738,0.472,-0.576
C5,-0.278,0.245,-0.265
C6,0.478,-0.659,-1.007
C7,1.816,-0.876,-0.699
C8,2.407,-0.194,0.359
C9,1.656,0.708,1.105
C10,0.319,0.925,0.795
H11,-2.014,1.511,-0.413
H12,-1.949,0.202,-1.610
H13,0.019,-1.193,-1.828
H14,2.396,-1.576,-1.282
H15,3.447,-0.360,0.598
H16,2.110,1.243,1.927
H17,-0.266,1.624,1.377

Bonds of each atom but hydrogen, with their lengths:
O1: C2 1.182
C2: O1 1.182, F3 1.351, C4 1.500
F3: C2 1.351
C4: C2 1.500, C5 1.510, H11 1.087, H12 1.089
C5: C4 1.510, C6 1.393, C10 1.394
C6: C5 1.393, C7 1.390, H13 1.082
C7: C6 1.390, C8 1.391, H14 1.080
C8: C7 1.391, C9 1.391, H15 1.080
C9: C8 1.391, C10 1.390, H16 1.081
C10: C5 1.394, C9 1.390, H17 1.081

Double bond: O1=C2
Aromatic bonds: C5:C6, C5:C10, C6:C7, C7:C8, C8:C9, C9:C10

SMILES: O=C(F)Cc1ccccc1


atom,x (Å),y (Å),z (Å)
C1,4.796,-1.101,1.575
C2,3.733,-1.000,1.014
C3,2.431,-0.850,0.368
C4,1.507,0.102,1.140
C5,0.173,0.237,0.462
C6,-0.020,1.175,-0.553
C7,-1.236,1.267,-1.217
C8,-2.299,0.424,-0.890
C9,-3.610,0.531,-1.616
C10,-2.106,-0.511,0.123
C11,-0.887,-0.602,0.789
H12,5.734,-1.197,2.061
H13,1.952,-1.826,0.280
H14,2.569,-0.477,-0.648
H15,1.378,-0.277,2.154
H16,1.991,1.076,1.220
H17,0.787,1.845,-0.822
H18,-1.364,2.006,-1.999
H19,-3.481,0.354,-2.684
H20,-4.043,1.524,-1.499
H21,-4.327,-0.196,-1.239
H22,-2.917,-1.172,0.399
H23,-0.763,-1.335,1.578

Bonds of each atom but hydrogen, with their lengths:
C1: C2 1.206, H12 1.061
C2: C1 1.206, C3 1.461
C3: C2 1.461, C4 1.535, H13 1.091, H14 1.091
C4: C3 1.535, C5 1.502, H15 1.090, H16 1.091
C5: C4 1.502, C6 1.395, C11 1.391
C6: C5 1.395, C7 1.389, H17 1.083
C7: C6 1.389, C8 1.396, H18 1.084
C8: C7 1.396, C9 1.502, C10 1.392
C9: C8 1.502, H19 1.090, H20 1.090, H21 1.088
C10: C8 1.392, C11 1.392, H22 1.082
C11: C5 1.391, C10 1.392, H23 1.084

Triple bond: C1#C2
Aromatic bonds: C5:C6, C5:C11, C6:C7, C7:C8, C8:C10, C10:C11

SMILES: C#CCCc1ccc(C)cc1


atom,x (Å),y (Å),z (Å)
O1,-1.158,-1.516,0.625
C2,-1.392,-0.360,0.390
O3,-2.646,0.124,0.279
C4,-0.364,0.721,0.185
C5,1.031,0.185,0.333
C6,1.698,-0.428,-0.832
S7,2.378,1.186,-0.351
H8,-3.240,-0.623,0.419
H9,-0.565,1.521,0.898
H10,-0.504,1.151,-0.808
H11,1.256,-0.254,1.296
H12,1.159,-0.433,-1.770
H13,2.349,-1.272,-0.664

Bonds of each atom but hydrogen, with their lengths:
O1: C2 1.203
C2: O1 1.203, O3 1.349, C4 1.506
O3: C2 1.349, H8 0.965
C4: C2 1.506, C5 1.502, H9 1.090, H10 1.091
C5: C4 1.502, C6 1.476, S7 1.812, H11 1.082
C6: C5 1.476, S7 1.816, H12 1.082, H13 1.079
S7: C5 1.812, C6 1.816

Double bond: O1=C2

SMILES: O=C(O)C[C@H]1CS1


atom,x (Å),y (Å),z (Å)
C1,1.751,-0.421,2.772
C2,1.999,-0.378,1.464
O3,1.151,-0.004,0.472
C4,-0.150,0.380,0.897
C5,-0.958,0.735,-0.309
C6,-1.429,1.951,-0.569
S7,-1.433,-0.593,-1.386
C8,0.021,-0.943,-2.322
O9,-1.711,-1.724,-0.549
O10,-2.426,-0.098,-2.293
H11,0.801,-0.160,3.209
H12,2.540,-0.743,3.431
H13,2.960,-0.651,1.051
H14,-0.084,1.245,1.561
H15,-0.620,-0.450,1.431
H16,-2.058,2.126,-1.430
H17,-1.205,2.779,0.091
H18,0.268,-0.071,-2.921
H19,0.825,-1.197,-1.639
H20,-0.240,-1.786,-2.958

Bonds of each atom but hydrogen, with their lengths:
C1: C2 1.332, H11 1.078, H12 1.077
C2: C1 1.332, O3 1.358, H13 1.081
O3: C2 1.358, C4 1.422
C4: O3 1.422, C5 1.494, H14 1.092, H15 1.093
C5: C4 1.494, C6 1.330, S7 1.775
C6: C5 1.330, H16 1.081, H17 1.082
S7: C5 1.775, C8 1.764, O9 1.434, O10 1.433
C8: S7 1.764, H18 1.086, H19 1.085, H20 1.088
O9: S7 1.434
O10: S7 1.433

Double bonds: C1=C2, C5=C6, S7=O9, S7=O10

SMILES: C=COCC(=C)S(C)(=O)=O


atom,x (Å),y (Å),z (Å)
N1,2.518,-0.545,0.204
C2,1.712,-0.293,-0.984
C3,0.259,-0.690,-0.723
C4,-0.557,-0.571,-2.010
S5,-2.244,-1.213,-1.880
C6,-0.332,0.123,0.389
C7,-0.795,-0.308,1.601
C8,-1.293,0.745,2.420
C9,-1.201,1.962,1.812
S10,-0.508,1.836,0.249
H11,2.185,0.026,0.972
H12,3.480,-0.283,0.041
H13,1.736,0.752,-1.323
H14,2.103,-0.907,-1.797
H15,0.248,-1.732,-0.395
H16,-0.588,0.462,-2.354
H17,-0.093,-1.167,-2.797
H18,-2.647,-0.373,-0.920
H19,-0.778,-1.348,1.888
H20,-1.700,0.603,3.408
H21,-1.499,2.924,2.195

Bonds of each atom but hydrogen, with their lengths:
N1: C2 1.458, H11 1.013, H12 1.010
C2: N1 1.458, C3 1.529, H13 1.099, H14 1.091
C3: C2 1.529, C4 1.529, C6 1.499, H15 1.092
C4: C3 1.529, S5 1.810, H16 1.089, H17 1.091
S5: C4 1.810, H18 1.338
C6: C3 1.499, C7 1.367, S10 1.728
C7: C6 1.367, C8 1.424, H19 1.079
C8: C7 1.424, C9 1.364, H20 1.078
C9: C8 1.364, S10 1.714, H21 1.077
S10: C6 1.728, C9 1.714

Aromatic bonds: C6:C7, C6:S10, C7:C8, C8:C9, C9:S10

SMILES: NC[C@H](CS)c1cccs1


atom,x (Å),y (Å),z (Å)
C1,-0.661,-2.375,-1.367
C2,0.167,-1.368,-1.645
C3,-0.243,0.074,-1.650
C4,-0.104,0.697,-3.033
Cl5,1.592,0.723,-3.616
C6,0.514,0.892,-0.600
C7,0.325,0.383,0.826
C8,1.108,1.221,1.799
C9,2.006,0.739,2.656
C10,-1.139,0.435,1.258
C11,-1.560,-0.560,2.304
O12,-1.907,1.248,0.790
H13,-0.324,-3.402,-1.377
H14,-1.703,-2.196,-1.131
H15,1.205,-1.576,-1.882
H16,-1.312,0.130,-1.421
H17,-0.668,0.135,-3.771
H18,-0.439,1.730,-3.023
H19,1.580,0.886,-0.831
H20,0.173,1.928,-0.651
H21,0.665,-0.652,0.910
H22,0.899,2.286,1.774
H23,2.231,-0.318,2.698
H24,2.543,1.390,3.331
H25,-1.550,-1.557,1.859
H26,-2.555,-0.328,2.666
H27,-0.844,-0.565,3.126

Bonds of each atom but hydrogen, with their lengths:
C1: C2 1.333, H13 1.081, H14 1.083
C2: C1 1.333, C3 1.499, H15 1.085
C3: C2 1.499, C4 1.523, C6 1.531, H16 1.095
C4: C3 1.523, Cl5 1.794, H17 1.086, H18 1.086
Cl5: C4 1.794
C6: C3 1.531, C7 1.526, H19 1.091, H20 1.092
C7: C6 1.526, C8 1.504, C10 1.527, H21 1.093
C8: C7 1.504, C9 1.332, H22 1.086
C9: C8 1.332, H23 1.081, H24 1.081
C10: C7 1.527, C11 1.504, O12 1.212
C11: C10 1.504, H25 1.092, H26 1.084, H27 1.090
O12: C10 1.212

Double bonds: C1=C2, C8=C9, C10=O12

SMILES: C=C[C@H](CCl)C[C@@H](C=C)C(C)=O